Tautomeric equilibria (calculated, isolated molecules, 298.15 K, ±0.016 eV)

| tautomer A | tautomer B | ΔH (A to B) (eV) | ΔG (A to B) (eV) | B at equilibrium (%) |
| --- | --- | --- | --- | --- |
| CSC=C(O)OCO | CSCC(=O)OCO | -1.163 | -1.152 | >99 |